## Bond lengths and angles of Cc1ccc(C(=O)CCC(=O)C(F)F)cc1 (calculated, gas phase, atoms numbered as in the SMILES, hydrogens last)

bond	length (Å)
C1-C2	1.501
C2:C3	1.393
C3:C4	1.390
C4:C5	1.395
C5-C6	1.485
C6=O7	1.219
C6-C8	1.516
C8-C9	1.518
C9-C10	1.511
C10=O11	1.204
C10-C12	1.529
C12-F13	1.340
C12-F14	1.364
C5:C15	1.397
C15:C16	1.384
C16:C2	1.398

angle	value (degrees)
C1-C2-C3	120.9
C1-C2-C16	120.6
C3-C2-C16	118.5
C2-C3-C4	120.9
C3-C4-C5	120.3
C4-C5-C6	122.2
C4-C5-C15	119.1
C6-C5-C15	118.8
C5-C6-O7	121.1
C5-C6-C8	119.1
O7-C6-C8	119.8
C6-C8-C9	110.2
C8-C9-C10	110.3
C9-C10-O11	123.2